**Bond lengths and angles (computed, gas phase, atoms numbered as in the SMILES, hydrogens last)**

O=C[C@H]1CCC[C@H](C(=O)O)O1

bond: length (Å)
O1=C2: 1.205
C2-C3: 1.510
C3-C4: 1.518
C4-C5: 1.523
C5-C6: 1.524
C6-C7: 1.529
C7-C8: 1.522
C8=O9: 1.201
C8-O10: 1.349
C7-O11: 1.407
O11-C3: 1.425
C2-H12: 1.103
C3-H13: 1.096
C4-H14: 1.093
C4-H15: 1.089
C5-H16: 1.094
C5-H17: 1.089
C6-H18: 1.091
C6-H19: 1.088
C7-H20: 1.091
O10-H21: 0.966

angle: value (degrees)
O1-C2-C3: 123.1
C2-C3-C4: 112.6
C2-C3-O11: 105.3
C4-C3-O11: 112.3
C3-C4-C5: 109.5
C4-C5-C6: 109.3
C5-C6-C7: 110.5
C6-C7-C8: 111.7
C6-C7-O11: 112.2
C8-C7-O11: 111.4
C7-C8-O9: 126.5
C7-C8-O10: 110.6
O9-C8-O10: 123.0
C7-O11-C3: 114.7

C#CC/C=C/C=C/C=C

bond: length (Å)
C1#C2: 1.205
C2-C3: 1.460
C3-C4: 1.503
C4=C5: 1.339
C5-C6: 1.447
C6=C7: 1.347
C7-C8: 1.448
C8=C9: 1.340
C1-H10: 1.061
C3-H11: 1.093
C3-H12: 1.093
C4-H13: 1.085
C5-H14: 1.084
C6-H15: 1.086
C7-H16: 1.085
C8-H17: 1.084
C9-H18: 1.079
C9-H19: 1.082

angle: value (degrees)
C1-C2-C3: 179.5
C2-C3-C4: 114.5
C3-C4-C5: 125.5
C4-C5-C6: 123.2
C5-C6-C7: 123.7
C6-C7-C8: 123.6
C7-C8-C9: 123.8

Cc1ccc(COC(=O)/C=C\CN)cc1

bond: length (Å)
C1-C2: 1.502
C2:C3: 1.395
C3:C4: 1.389
C4:C5: 1.394
C5-C6: 1.499
C6-O7: 1.446
O7-C8: 1.344
C8=O9: 1.211
C8-C10: 1.475
C10=C11: 1.340
C11-C12: 1.509
C12-N13: 1.462
C5:C14: 1.393
C14:C15: 1.390
C15:C2: 1.394
C1-H16: 1.091
C1-H17: 1.088
C1-H18: 1.088
C3-H19: 1.082
C4-H20: 1.083
C6-H21: 1.086
C6-H22: 1.087
C10-H23: 1.080
C11-H24: 1.085
C12-H25: 1.087
C12-H26: 1.089
N13-H27: 1.012
N13-H28: 1.012
C14-H29: 1.081
C15-H30: 1.082

angle: value (degrees)
C1-C2-C3: 120.9
C1-C2-C15: 120.8
C3-C2-C15: 118.3
C2-C3-C4: 120.8
C3-C4-C5: 120.6
C4-C5-C6: 120.2
C4-C5-C14: 118.8
C6-C5-C14: 121.0
C5-C6-O7: 111.4
C6-O7-C8: 115.7
O7-C8-O9: 123.6
O7-C8-C10: 110.5
O9-C8-C10: 125.9
C8-C10-C11: 123.6

O=C(O)c1ccc(/C(=C/N=C\c2ncon2)OC(F)(F)F)cc1O

bond: length (Å)
O1=C2: 1.220
C2-O3: 1.339
C2-C4: 1.464
C4:C5: 1.401
C5:C6: 1.378
C6:C7: 1.404
C7-C8: 1.468
C8=C9: 1.345
C9-N10: 1.387
N10=C11: 1.280
C11-C12: 1.469
C12:N13: 1.382
N13:C14: 1.290
C14:O15: 1.332
O15:N16: 1.390
C8-O17: 1.392
O17-C18: 1.351
C18-F19: 1.319
C18-F20: 1.335
C18-F21: 1.328
C7:C22: 1.390
C22:C23: 1.394
C23-O24: 1.340
C23:C4: 1.407
N16:C12: 1.311
O3-H25: 0.965
C5-H26: 1.079
C6-H27: 1.079
C9-H28: 1.080
C11-H29: 1.085
C14-H30: 1.076
C22-H31: 1.081
O24-H32: 0.976

angle: value (degrees)
O1-C2-O3: 121.2
O1-C2-C4: 124.4
O3-C2-C4: 114.4
C2-C4-C5: 121.6
C2-C4-C23: 119.1
C5-C4-C23: 119.3
C4-C5-C6: 121.0
C5-C6-C7: 119.6
C6-C7-C8: 119.7
C6-C7-C22: 120.0
C8-C7-C22: 120.3
C7-C8-C9: 124.3
C7-C8-O17: 116.0
C9-C8-O17: 119.4

F[C@H]1COO1

bond: length (Å)
F1-C2: 1.364
C2-C3: 1.503
C3-O4: 1.449
O4-O5: 1.494
O5-C2: 1.407
C2-H6: 1.086
C3-H7: 1.087
C3-H8: 1.086

angle: value (degrees)
F1-C2-C3: 113.2
F1-C2-O5: 111.4
C3-C2-O5: 90.3
C2-C3-O4: 88.7
C3-O4-O5: 89.0
O4-O5-C2: 90.7